Conformers (computed, gas phase, atoms numbered as in the SMILES, hydrogens last, ±0.4 kJ/mol)

C=CC/C(O)=C\C(=O)CCO:

conformer: shape | energy above the lowest (kJ/mol)
- 1: C1-C2-C3-C4 107°; C2-C3-C4-O5 -42°; C3-C4-O5-H17 9°; C4-C6-C7-O8 6°; C6-C7-C9-C10 -175°; hydrogen bond O11-H···O8 2.10 Å | 0.0
- 2: C1-C2-C3-C4 117°; C2-C3-C4-O5 82°; C3-C4-O5-H17 -176°; C4-C6-C7-O8 3°; C6-C7-C9-C10 -174°; hydrogen bond O11-H···O8 2.11 Å | 4.0
- 3: C1-C2-C3-C4 -117°; C2-C3-C4-O5 -83°; C3-C4-O5-H17 -5°; C4-C6-C7-O8 -3°; C6-C7-C9-C10 -175°; hydrogen bond O11-H···O8 2.11 Å | 9.2
- 4: C1-C2-C3-C4 -116°; C2-C3-C4-O5 -81°; C3-C4-O5-H17 176°; C4-C6-C7-O8 -5°; C6-C7-C9-C10 -180° | 16.0
- 5: C1-C2-C3-C4 -15°; C2-C3-C4-O5 -60°; C3-C4-O5-H17 13°; C4-C6-C7-O8 1°; C6-C7-C9-C10 178° | 17.8

N#Cc1ccc(CC(=O)OCCF)cc1:

- 1: C5-C6-C7-C8 89°; C6-C7-C8-O9 -88°; C7-C8-O10-C11 -172°; C8-O10-C11-C12 82°; O10-C11-C12-F13 66° | 0.0
- 2: C5-C6-C7-C8 80°; C6-C7-C8-O9 -91°; C7-C8-O10-C11 -177°; C8-O10-C11-C12 -81°; O10-C11-C12-F13 -65° | 1.0
- 3: C5-C6-C7-C8 79°; C6-C7-C8-O9 -100°; C7-C8-O10-C11 -176°; C8-O10-C11-C12 -82°; O10-C11-C12-F13 -66° | 1.1
- 4: C5-C6-C7-C8 -115°; C6-C7-C8-O9 -84°; C7-C8-O10-C11 -177°; C8-O10-C11-C12 -81°; O10-C11-C12-F13 -66° | 1.2
- 5: C5-C6-C7-C8 84°; C6-C7-C8-O9 -90°; C7-C8-O10-C11 -174°; C8-O10-C11-C12 -179°; O10-C11-C12-F13 -68° | 1.8

CN(C)CNC[N+](=O)[O-]:

- 1: C1-N2-C4-N5 166°; N2-C4-N5-C6 -68°; C4-N5-C6-N7 -69°; N5-C6-N7-O8 163° | 0.0
- 2: C1-N2-C4-N5 -77°; N2-C4-N5-C6 -57°; C4-N5-C6-N7 77°; N5-C6-N7-O8 -145° | 1.4
- 3: C1-N2-C4-N5 70°; N2-C4-N5-C6 -165°; C4-N5-C6-N7 -65°; N5-C6-N7-O8 160° | 3.7
- 4: C1-N2-C4-N5 -67°; N2-C4-N5-C6 -161°; C4-N5-C6-N7 -66°; N5-C6-N7-O8 -21° | 7.2